**Calculated conformers (gas phase, atoms numbered as in the SMILES, hydrogens last, from a machine-learned potential, ±0.4 kJ/mol)**

C=C(/C=C\C#CC)C(=O)O

conformer	shape	ΔE (kJ/mol)
1	C1-C2-C3-C4 -12°; C1-C2-C8-O9 -177°; C2-C8-O10-H18 180°	0.00
2	C1-C2-C3-C4 -25°; C1-C2-C8-O9 2°; C2-C8-O10-H18 180°	3.20
3	C1-C2-C3-C4 146°; C1-C2-C8-O9 -40°; C2-C8-O10-H18 -179°	11.31
4	C1-C2-C3-C4 145°; C1-C2-C8-O9 -32°; C2-C8-O10-H18 10°	20.48
5	C1-C2-C3-C4 -23°; C1-C2-C8-O9 -148°; C2-C8-O10-H18 9°	21.96

C=C(/C=C/C#CC)C(C)=O

conformer	shape	ΔE (kJ/mol)
1	C1-C2-C3-C4 178°; C1-C2-C8-C9 -9°	0.00
2	C1-C2-C3-C4 30°; C1-C2-C8-C9 -7°	0.97
3	C1-C2-C3-C4 -38°; C1-C2-C8-C9 -178°	6.45